## Effects of one substituent (calculated, gas phase, 298.15 K, ±2 kJ/mol)

### Bond dissociation enthalpy

| substituent | molecule | product | bond dissociation enthalpy (kJ/mol) |
| --- | --- | --- | --- |
| propynyl | CC#CCC(=O)SCN | CC#C[CH]C(=O)SCN + [H] | 347.2 |
| 4-pyridyl | NCSC(=O)Cc1ccncc1 | NCSC(=O)[CH]c1ccncc1 + [H] | 356.6 |
| bromo | NCSC(=O)CBr | NCSC(=O)[CH]Br + [H] | 381.7 |
| carboxy | NCSC(=O)CC(=O)O | NCSC(=O)[CH]C(=O)O + [H] | 382.4 |
| ethyl | CCCC(=O)SCN | CC[CH]C(=O)SCN + [H] | 386.4 |

| substituent | molecule | product | bond dissociation enthalpy (kJ/mol) |
| --- | --- | --- | --- |
| dimethylphosphino | CP(C)CSSCC(C)(C)C | CP(C)CSS[CH]C(C)(C)C + [H] | 394.4 |
| fluoromethyl | CC(C)(C)CSSCCF | CC(C)(C)[CH]SSCCF + [H] | 394.9 |
| mercapto | CC(C)(C)CSSCS | CC(C)(C)[CH]SSCS + [H] | 395.8 |
| H | CSSCC(C)(C)C | CSS[CH]C(C)(C)C + [H] | 397.2 |
| acetamido | CC(=O)NCSSCC(C)(C)C | CC(=O)NCSS[CH]C(C)(C)C + [H] | 401.5 |

### Deprotonation enthalpy

| substituent | molecule | product | deprotonation enthalpy (kJ/mol) |
| --- | --- | --- | --- |
| nitro | CC(C)CCCCC[N+](=O)[O-] | CC(C)CCCC[CH-][N+](=O)[O-] | 1480.4 |
| formyl | CC(C)CCCCCC=O | CC(C)CCCC[CH-]C=O | 1511.8 |
| carboxy | CC(C)CCCCCC(=O)O | CC(C)CCCC[CH-]C(=O)O | 1531.7 |
| methoxycarbonyl | COC(=O)CCCCCC(C)C | COC(=O)[CH-]CCCCC(C)C | 1545.8 |
| cyano | CC(C)CCCCCC#N | CC(C)CCCC[CH-]C#N | 1560.4 |